Molecules relaxed and distorted: calculated positions (bohr); atoms in the order of the SMILES, hydrogens last

**CP(C)C/C(=N/O)c1ccc(C(F)(F)F)cc1**

0.0229 hartree higher:
atom x y z
C1 1.923 1.668 -7.488
P2 2.118 -0.386 -4.663
C3 5.571 -0.939 -4.608
C4 1.867 2.092 -2.269
C5 2.027 1.118 0.430
N6 4.299 1.154 1.343
O7 4.307 0.144 3.833
C8 -0.324 0.259 1.743
C9 -0.820 1.136 4.022
C10 -3.201 0.465 5.267
C11 -4.725 -1.350 4.087
C12 -7.021 -2.125 5.419
F13 -8.878 -2.990 3.769
F14 -8.177 -0.251 6.859
F15 -6.552 -4.017 7.088
C16 -4.174 -2.233 1.668
C17 -1.901 -1.478 0.508
H18 3.333 3.236 -7.345
H19 0.074 2.464 -7.698
H20 2.403 0.558 -9.146
H21 5.957 -1.799 -2.774
H22 6.088 -2.291 -6.081
H23 6.626 0.797 -4.736
H24 3.306 3.482 -2.399
H25 0.073 3.052 -2.493
H26 6.071 0.239 4.214
H27 0.369 2.506 5.052
H28 -3.592 1.132 7.146
H29 -5.343 -3.540 0.743
H30 -1.511 -2.163 -1.370

Relaxed:
atom x y z
C1 1.966 1.664 -7.481
P2 2.116 -0.402 -4.700
C3 5.535 -0.938 -4.557
C4 1.849 2.106 -2.251
C5 2.029 1.112 0.401
N6 4.255 1.129 1.360
O7 4.329 0.101 3.803
C8 -0.290 0.228 1.712
C9 -0.904 1.158 4.106
C10 -3.124 0.426 5.285
C11 -4.743 -1.264 4.087
C12 -7.095 -2.118 5.418
F13 -8.851 -2.952 3.805
F14 -8.137 -0.254 6.772
F15 -6.619 -4.013 7.034
C16 -4.153 -2.210 1.711
C17 -1.941 -1.448 0.520
H18 3.305 3.225 -7.346
H19 0.062 2.422 -7.682
H20 2.392 0.564 -9.170
H21 6.021 -1.784 -2.746
H22 6.076 -2.247 -6.051
H23 6.592 0.818 -4.772
H24 3.350 3.488 -2.553
H25 0.029 3.037 -2.516
H26 6.095 0.217 4.200
H27 0.362 2.461 5.036
H28 -3.603 1.169 7.126
H29 -5.418 -3.515 0.787
H30 -1.490 -2.170 -1.336

**NC/C=C/C=C\C=C/O**

0.0129 hartree higher:
atom x y z
N1 5.891 -1.204 4.613
C2 5.343 -0.037 2.165
C3 2.789 0.940 2.051
C4 0.931 0.480 0.540
C5 -1.579 1.572 0.616
C6 -3.488 1.057 -1.000
C7 -3.399 -0.670 -3.117
C8 -5.334 -1.140 -4.691
O9 -7.682 -0.111 -4.600
H10 7.683 -1.862 4.654
H11 4.735 -2.700 4.891
H12 6.728 1.467 1.883
H13 5.505 -1.331 0.557
H14 2.356 2.404 3.710
H15 1.359 -0.877 -0.934
H16 -1.928 2.916 2.119
H17 -5.248 2.052 -0.655
H18 -1.671 -1.681 -3.507
H19 -5.166 -2.447 -6.246
H20 -7.784 1.044 -3.203

Relaxed:
atom x y z
N1 5.891 -1.204 4.613
C2 5.343 -0.037 2.165
C3 2.749 1.072 2.202
C4 0.931 0.480 0.540
C5 -1.579 1.572 0.616
C6 -3.488 1.057 -1.000
C7 -3.399 -0.670 -3.117
C8 -5.334 -1.140 -4.691
O9 -7.682 -0.111 -4.600
H10 7.683 -1.862 4.654
H11 4.735 -2.700 4.891
H12 6.728 1.467 1.883
H13 5.505 -1.331 0.557
H14 2.356 2.404 3.710
H15 1.359 -0.877 -0.934
H16 -1.928 2.916 2.119
H17 -5.248 2.052 -0.655
H18 -1.671 -1.681 -3.507
H19 -5.166 -2.447 -6.246
H20 -7.784 1.044 -3.203